**Conformers (calculated, gas phase, atoms numbered as in the SMILES, hydrogens last, ±0.4 kJ/mol)**

C#C[C@](C)(c1ccc2occc2c1Br)[C@]12CC[C@H]1CNC[C@H]2CN

conformer: shape | relative energy (kJ/mol)
1: C2-C3-C5-C6 -20°; C2-C3-C15-C16 -66°; C21-C22-C23-N24 -55°; C22-C23-N24-H46 -160° | 0.0
2: C2-C3-C5-C6 136°; C2-C3-C15-C16 -172°; C21-C22-C23-N24 -56°; C22-C23-N24-H46 69° | 2.6
3: C2-C3-C5-C6 -42°; C2-C3-C15-C16 45°; C21-C22-C23-N24 -156°; C22-C23-N24-H46 -51° | 3.0
4: C2-C3-C5-C6 -44°; C2-C3-C15-C16 44°; C21-C22-C23-N24 55°; C22-C23-N24-H46 165° | 7.4
5: C2-C3-C5-C6 165°; C2-C3-C15-C16 -60°; C21-C22-C23-N24 57°; C22-C23-N24-H46 88° | 12.6

C#C[C@](C)(c1ccc2occc2c1Br)[C@]12CC[C@H]1CNC[C@@H]2CN

1: C2-C3-C5-C6 -133°; C2-C3-C15-C16 -70°; C21-C22-C23-N24 72°; C22-C23-N24-H46 72° | 0.0
2: C2-C3-C5-C6 -34°; C2-C3-C15-C16 -171°; C21-C22-C23-N24 63°; C22-C23-N24-H46 -173°; C3 on C15 axial; C16 on C15 axial; C17 on C18 axial; C23 on C22 equatorial | 3.9
3: C2-C3-C5-C6 -25°; C2-C3-C15-C16 -67°; C21-C22-C23-N24 158°; C22-C23-N24-H46 -163°; C3 on C15 axial; C16 on C15 axial; C17 on C18 axial; C23 on C22 equatorial | 6.7
4: C2-C3-C5-C6 142°; C2-C3-C15-C16 -169°; C21-C22-C23-N24 156°; C22-C23-N24-H46 -167°; C3 on C15 axial; C16 on C15 axial; C17 on C18 axial; C23 on C22 equatorial | 7.9
5: C2-C3-C5-C6 171°; C2-C3-C15-C16 -47°; C21-C22-C23-N24 67°; C22-C23-N24-H46 -169° | 8.6

C#C[C@](C)(c1ccc2occc2c1Br)[C@]12CC[C@@H]1CNC[C@H]2CN

1: C2-C3-C5-C6 -38°; C2-C3-C15-C16 174°; C21-C22-C23-N24 -60°; C22-C23-N24-H46 -56° | 0.0
2: C2-C3-C5-C6 -5°; C2-C3-C15-C16 98°; C21-C22-C23-N24 -59°; C22-C23-N24-H46 -66° | 2.7
3: C2-C3-C5-C6 -36°; C2-C3-C15-C16 41°; C21-C22-C23-N24 -170°; C22-C23-N24-H46 61° | 3.5
4: C2-C3-C5-C6 -39°; C2-C3-C15-C16 173°; C21-C22-C23-N24 56°; C22-C23-N24-H46 -78° | 3.7
5: C2-C3-C5-C6 152°; C2-C3-C15-C16 69°; C21-C22-C23-N24 -164°; C22-C23-N24-H46 -175° | 6.4

C#C[C@](C)(c1ccc2occc2c1Br)[C@@]12CC[C@H]1CNC[C@H]2CN

1: C2-C3-C5-C6 151°; C2-C3-C15-C16 71°; C21-C22-C23-N24 -61°; C22-C23-N24-H46 178°; C3 on C15 axial; C16 on C15 equatorial; C17 on C18 equatorial; C23 on C22 equatorial | 0.0
2: C2-C3-C5-C6 -13°; C2-C3-C15-C16 -130°; C21-C22-C23-N24 -73°; C22-C23-N24-H46 172°; C3 on C15 axial; C16 on C15 equatorial; C17 on C18 equatorial; C23 on C22 equatorial | 0.3
3: C2-C3-C5-C6 154°; C2-C3-C15-C16 60°; C21-C22-C23-N24 -163°; C22-C23-N24-H46 55° | 0.3
4: C2-C3-C5-C6 153°; C2-C3-C15-C16 57°; C21-C22-C23-N24 -61°; C22-C23-N24-H46 175° | 3.2
5: C2-C3-C5-C6 154°; C2-C3-C15-C16 -154°; C21-C22-C23-N24 -179°; C22-C23-N24-H46 53°; C3 on C15 axial; C16 on C15 equatorial; C17 on C18 equatorial; C23 on C22 equatorial | 4.9

NCOCF

1: H6-N1-C2-O3 59°; N1-C2-O3-C4 -87°; C2-O3-C4-F5 71° | 0.0
2: H6-N1-C2-O3 -63°; N1-C2-O3-C4 -172°; C2-O3-C4-F5 -71° | 1.6
3: H6-N1-C2-O3 -148°; N1-C2-O3-C4 65°; C2-O3-C4-F5 72° | 7.1
4: H6-N1-C2-O3 -166°; N1-C2-O3-C4 52°; C2-O3-C4-F5 -95° | 17.6
5: H6-N1-C2-O3 -60°; N1-C2-O3-C4 -179°; C2-O3-C4-F5 180° | 20.4

CC(C)[C@H](O)CC(=O)CO

1: C1-C2-C4-O5 -64°; C2-C4-O5-H19 173°; C2-C4-C6-C7 -174°; C4-C6-C7-O8 -15°; C6-C7-C9-O10 176°; hydrogen bond O5-H···O8 2.11 Å; hydrogen bond O10-H···O8 2.03 Å | 0.0
2: C1-C2-C4-O5 63°; C2-C4-O5-H19 173°; C2-C4-C6-C7 -176°; C4-C6-C7-O8 -12°; C6-C7-C9-O10 177°; hydrogen bond O5-H···O8 2.10 Å; hydrogen bond O10-H···O8 2.03 Å | 0.8
3: C1-C2-C4-O5 66°; C2-C4-O5-H19 -88°; C2-C4-C6-C7 75°; C4-C6-C7-O8 39°; C6-C7-C9-O10 -177°; hydrogen bond O5-H···O8 1.95 Å; hydrogen bond O10-H···O8 2.03 Å | 8.2
4: C1-C2-C4-O5 179°; C2-C4-O5-H19 65°; C2-C4-C6-C7 177°; C4-C6-C7-O8 84°; C6-C7-C9-O10 9°; hydrogen bond O10-H···O5 1.97 Å | 10.2